## Computed bond dissociation enthalpies (gas phase, 298.15 K, machine-learned potential, ±2 kJ/mol)

### CS(=O)(=O)C1CCSO1

| bond | radicals formed | bond dissociation enthalpy (kJ/mol) |
| --- | --- | --- |
| C-S | [CH3] + O=[S](=O)C1CCSO1 | 299.9 |
| C-S | C[S](=O)=O + [CH]1CCSO1 | 279.8 |
| C-H | [CH2]S(=O)(=O)C1CCSO1 + [H] | 438.8 |
| C-H | CS(=O)(=O)[C]1CCSO1 + [H] | 396.7 |
| C-H | CS(=O)(=O)C1[CH]CSO1 + [H] | 415.5 |
| C-H | CS(=O)(=O)C1C[CH]SO1 + [H] | 383.8 |

### CS(=O)(=O)C1CNCN1

| bond | radicals formed | bond dissociation enthalpy (kJ/mol) |
| --- | --- | --- |
| C-S | [CH3] + O=[S](=O)C1CNCN1 | 283.9 |
| C-S | C[S](=O)=O + [CH]1CNCN1 | 279.9 |
| C-H | [CH2]S(=O)(=O)C1CNCN1 + [H] | 437.3 |
| C-H | CS(=O)(=O)[C]1CNCN1 + [H] | 375.4 |
| C-H | CS(=O)(=O)C1[CH]NCN1 + [H] | 378.6 |
| N-H | CS(=O)(=O)C1C[N]CN1 + [H] | 388.8 |
| C-H | CS(=O)(=O)C1CN[CH]N1 + [H] | 379.6 |
| N-H | CS(=O)(=O)C1CNC[N]1 + [H] | 393.6 |